# Reaction energies (calculated, isolated molecules, 298.15 K, from a machine-learned potential, ±0.02 eV)

reaction: ΔH (eV)
O=C=NCC1CC1 + chlorine (ClCl) -> O=C=NCC1(Cl)CC1 + hydrogen chloride (Cl): -1.267
O=C=NCC1CC1 + methane (C) -> methylcyclopropane (CC1CC1) + CN=C=O: 0.230
O=C=NCC1CC1 + hydrogen ([H][H]) -> CC(C)CN=C=O: -1.634
O=C=NCC1CC1 + hydrogen ([H][H]) -> CCCCN=C=O: -1.548
O=C=NCC1CC1 + chlorine (ClCl) -> O=C=NCC1CC1Cl + hydrogen chloride (Cl): -1.169
C#Cc1nc(N)cs1 + methane (C) -> acetylene (C#C) + Cc1nc(N)cs1: 0.183
C#Cc1nc(N)cs1 + chlorine (ClCl) -> C#Cc1nc(N)c(Cl)s1 + hydrogen chloride (Cl): -1.100
C#Cc1nc(N)cs1 + nitric acid (O[N+](=O)[O-]) -> C#Cc1nc(N)c([N+](=O)[O-])s1 + water (O): -1.335
C#Cc1nc(N)cs1 + hydrogen ([H][H]) -> C=Cc1nc(N)cs1: -1.939
COBCS(C)(=O)=O + chlorine (ClCl) -> CS(=O)(=O)CBOCCl + hydrogen chloride (Cl): -1.246
COBCS(C)(=O)=O + chlorine (ClCl) -> COBC(Cl)S(C)(=O)=O + hydrogen chloride (Cl): -1.042